## Calculated conformers of CN(C)c1cccnc1-c1cccs1 (gas phase, atoms numbered as in the SMILES, hydrogens last, machine-learned potential, ±0.4 kJ/mol)

conformer	shape	relative energy (kJ/mol)
1	C1-N2-C4-C5 18°; N8-C9-C10-C11 -164°	0.00
2	C1-N2-C4-C5 28°; N8-C9-C10-C11 13°	0.55
3	C1-N2-C4-C5 143°; N8-C9-C10-C11 137°	21.65
4	C1-N2-C4-C5 -70°; N8-C9-C10-C11 -54°	24.30